## Computed vibrations (gas phase, harmonic)

### C=C/C=C(/Br)C(=O)CC#N, C7H6BrNO

Vibrational wavenumbers, cm⁻¹: 17, 72, 98, 117, 161, 191, 202, 306, 338, 349, 357, 379, 420, 564, 587, 667, 793, 925, 933, 946, 951, 960, 982, 1037, 1112, 1217, 1226, 1315, 1328, 1369, 1441, 1452, 1600, 1656, 1749, 2311, 3067, 3109, 3149, 3161, 3235, 3254
Zero-point energy: 294 kJ/mol
Entropy at 298.15 K (vibrations below 60 cm^-1 counted as 60): 438.3 J/(mol K)
Rotational constants (GHz): 0.958, 0.689, 0.404

### OB(O)Nc1nc(O)c(Cl)s1, C3H4BClN2O3S

Vibrational wavenumbers, cm⁻¹: 54, 84, 127, 143, 198, 235, 280, 287, 315, 394, 400, 478, 493, 518, 535, 613, 615, 665, 667, 684, 767, 844, 877, 1027, 1044, 1113, 1148, 1205, 1251, 1376, 1452, 1475, 1539, 1576, 1638, 3634, 3638, 3801, 3886
Zero-point energy: 246 kJ/mol
Entropy at 298.15 K (vibrations below 60 cm^-1 counted as 60): 429.9 J/(mol K)
Rotational constants (GHz): 2.109, 0.433, 0.359

### O=C(O)C[C@H](F)c1ccc(Cl)cc1, C9H8ClFO2

Vibrational wavenumbers, cm⁻¹: 30, 32, 64, 100, 157, 169, 221, 275, 324, 359, 394, 414, 461, 520, 537, 563, 635, 641, 661, 698, 732, 808, 845, 847, 914, 968, 987, 987, 1035, 1057, 1094, 1120, 1124, 1172, 1198, 1210, 1241, 1295, 1308, 1328, 1359, 1394, 1432, 1445, 1469, 1533, 1624, 1650, 1812, 3061, 3098, 3125, 3196, 3197, 3215, 3216, 3764
Zero-point energy: 407 kJ/mol
Entropy at 298.15 K (vibrations below 60 cm^-1 counted as 60): 457.6 J/(mol K)
Rotational constants (GHz): 1.236, 0.357, 0.313

### C=C(CO/C=C\C(C)C)c1ccccc1, C14H18O

Vibrational wavenumbers, cm⁻¹: 34, 38, 52, 59, 89, 105, 154, 210, 232, 237, 256, 264, 327, 363, 376, 410, 415, 461, 485, 515, 564, 626, 629, 687, 704, 727, 751, 783, 794, 838, 855, 924, 932, 932, 939, 947, 958, 975, 984, 987, 1004, 1018, 1046, 1050, 1108, 1127, 1140, 1141, 1174, 1186, 1200, 1206, 1255, 1304, 1314, 1339, 1346, 1354, 1362, 1386, 1398, 1416, 1437, 1455, 1481, 1493, 1495, 1501, 1507, 1516, 1535, 1623, 1650, 1681, 1720, 3022, 3023, 3027, 3064, 3093, 3094, 3103, 3114, 3117, 3137, 3149, 3165, 3180, 3186, 3196, 3203, 3210, 3238
Zero-point energy: 747 kJ/mol
Entropy at 298.15 K (vibrations below 60 cm^-1 counted as 60): 515.4 J/(mol K)
Rotational constants (GHz): 0.714, 0.534, 0.371

### C[S@](=O)/C=N\O, C2H5NO2S

Vibrational wavenumbers, cm⁻¹: 97, 174, 216, 223, 306, 340, 405, 533, 564, 685, 830, 844, 933, 958, 982, 1117, 1251, 1327, 1369, 1460, 1472, 1664, 3051, 3160, 3167, 3184, 3837
Zero-point energy: 204 kJ/mol
Entropy at 298.15 K (vibrations below 60 cm^-1 counted as 60): 346.0 J/(mol K)
Rotational constants (GHz): 5.734, 2.107, 1.782